## Pair of linked rings of single atoms of H, O and Si, Si8H8O8, computed

Start (Å):
Si (2.98, 0.07, -0.00); O (2.45, 1.36, -0.02); H (1.44, 2.32, -0.00); Si (-0.04, 2.69, -0.02); O (-1.49, 2.42, -0.08); H (-2.39, 1.33, -0.05); Si (-2.72, -0.03, 0.06); O (-2.50, -1.42, 0.05); H (-1.43, -2.45, -0.08); Si (0.05, -2.76, -0.02); O (1.41, -2.24, 0.04); H (2.30, -1.38, -0.01); Si (5.65, -0.05, 0.03); O (5.30, 0.02, 1.29); H (4.33, 0.16, 2.35); Si (2.89, 0.02, 2.84); O (1.45, 0.03, 2.49); H (0.45, 0.04, 1.35); Si (0.18, 0.05, 0.07); O (0.54, 0.07, -1.35); H (1.54, -0.05, -2.51); Si (2.89, -0.11, -2.80); O (4.31, 0.03, -2.27); H (5.38, 0.01, -1.40)

Relaxed: Si8H6O8 and H2
Energy released: 764 kcal/mol, ±2%


## Wheel of single atoms of Br and K, K13Br13

Start (Å):
Br 8.10 2.90 -0.08
Br 6.56 5.61 0.05
Br 4.39 7.54 0.06
K 1.52 8.51 0.04
K -1.50 8.48 -0.06
K -4.39 7.62 -0.01
Br -6.55 5.56 0.07
K -8.04 2.94 -0.10
Br -8.82 -0.04 -0.05
Br -8.02 -2.94 0.05
Br -6.60 -5.57 0.02
K -4.42 -7.74 0.00
K -1.50 -8.42 -0.07
K 1.48 -8.50 0.03
Br 4.49 -7.66 -0.01
K 6.54 -5.50 -0.06
K 8.11 -2.86 -0.02
Br -5.87 -0.06 -0.03
K -2.97 -0.03 0.09
Br 0.08 -0.04 -0.02
Br 2.86 -0.07 -0.14
Br 5.90 -0.17 0.08
K -0.01 -5.85 0.00
Br -0.02 -2.91 0.05
K 0.07 3.03 0.05
K -0.12 5.98 -0.02

Relaxed: K13Br13
Energy released: 39.3 eV, ±2%

Heated to 2200 K, 1.5 ps at each temperature: K11Br11 and 2 KBr